Bond dissociation enthalpy by substituent, calculated (gas phase, 298.15 K, ±2 kJ/mol):

substituent: molecule, product, bond dissociation enthalpy (kJ/mol)
isopropenyl: C=C(C)C(N)C(=O)NCCO, C=C(C)[CH]C(=O)NCCO + [NH2], 312
mercapto: NC(S)C(=O)NCCO, [NH2] + O=C([CH]S)NCCO, 329
methoxycarbonyl: COC(=O)C(N)C(=O)NCCO, COC(=O)[CH]C(=O)NCCO + [NH2], 330
methoxy: COC(N)C(=O)NCCO, CO[CH]C(=O)NCCO + [NH2], 337
ethyl: CCC(N)C(=O)NCCO, CC[CH]C(=O)NCCO + [NH2], 339
methyl: CC(N)C(=O)NCCO, C[CH]C(=O)NCCO + [NH2], 346
chloro: NC(Cl)C(=O)NCCO, [NH2] + O=C([CH]Cl)NCCO, 350
nitro: NC(C(=O)NCCO)[N+](=O)[O-], [NH2] + O=C([CH][N+](=O)[O-])NCCO, 370

H: FC(F)(F)OCc1ccccc1, FC(F)(F)OCc1cc[c]cc1 + [H], 473
dimethylamino: CN(C)C(OC(F)(F)F)c1ccccc1, CN(C)C(OC(F)(F)F)c1cc[c]cc1 + [H], 473
carbamoyl: NC(=O)C(OC(F)(F)F)c1ccccc1, NC(=O)C(OC(F)(F)F)c1cc[c]cc1 + [H], 473
acetyl: CC(=O)C(OC(F)(F)F)c1ccccc1, CC(=O)C(OC(F)(F)F)c1cc[c]cc1 + [H], 473
formyl: O=CC(OC(F)(F)F)c1ccccc1, O=CC(OC(F)(F)F)c1cc[c]cc1 + [H], 473
cyano: N#CC(OC(F)(F)F)c1ccccc1, N#CC(OC(F)(F)F)c1cc[c]cc1 + [H], 474

methylsulfonyl: CSN1CC(S(C)(=O)=O)CC1=O, CSN1CC(S(C)(=O)=O)[CH]C1=O + [H], 395
mercapto: CSN1CC(S)CC1=O, CSN1CC(S)[CH]C1=O + [H], 398
ethyl: CCC1CC(=O)N(SC)C1, CCC1[CH]C(=O)N(SC)C1 + [H], 398
isopropyl: CSN1CC(C(C)C)CC1=O, CSN1CC(C(C)C)[CH]C1=O + [H], 399
carbamoyl: CSN1CC(C(N)=O)CC1=O, CSN1CC(C(N)=O)[CH]C1=O + [H], 400
chloro: CSN1CC(Cl)CC1=O, CSN1CC(Cl)[CH]C1=O + [H], 401
cyano: CSN1CC(C#N)CC1=O, CSN1CC(C#N)[CH]C1=O + [H], 406
acetoxy: CSN1CC(OC(C)=O)CC1=O, CSN1CC(OC(C)=O)[CH]C1=O + [H], 406